# Binding of pairs of molecules, calculated (gas phase, best geometry found, against the relaxed molecules far apart, ±0.004 eV)

| pair | energy gained on contact (eV) | closest contact |
| --- | --- | --- |
| OC(O)CCF with CNC(C)=O (N-methylacetamide) | 0.421 | H···O 1.80 Å |
| NC[C@@H](Cl)C[SiH3] with CC (ethane) | 0.095 | H···H 2.46 Å |
| O=C=O (carbon dioxide) with O=C=O (carbon dioxide) | 0.061 | C···O 3.00 Å |